Calculated conformers (gas phase, atoms numbered as in the SMILES, hydrogens last, ±0.4 kJ/mol):

**NC(=O)N1CC[C@H](CO)CC1=O**

conformer	shape	energy above the lowest (kJ/mol)
1	H13-N1-C2-O3 176°; N1-C2-N4-C5 177°; C6-C7-C8-O9 -61°; C7-C8-O9-H22 -74°; hydrogen bond N1-H···O12 1.85 Å	0.0
2	H13-N1-C2-O3 -174°; N1-C2-N4-C5 179°; C6-C7-C8-O9 -59°; C7-C8-O9-H22 -178°; hydrogen bond N1-H···O12 1.81 Å	0.8
3	H13-N1-C2-O3 -174°; N1-C2-N4-C5 178°; C6-C7-C8-O9 180°; C7-C8-O9-H22 178°; hydrogen bond N1-H···O12 1.81 Å	1.5
4	H13-N1-C2-O3 -179°; N1-C2-N4-C5 179°; C6-C7-C8-O9 173°; C7-C8-O9-H22 171°; hydrogen bond N1-H···O12 1.84 Å	2.2
5	H13-N1-C2-O3 -5°; N1-C2-N4-C5 178°; C6-C7-C8-O9 -177°; C7-C8-O9-H22 -69°; hydrogen bond N1-H···O12 1.81 Å	3.1

**NC(=O)CC[C@H](Br)c1ccccc1**

conformer	shape	energy above the lowest (kJ/mol)
1	H14-N1-C2-O3 5°; N1-C2-C4-C5 163°; C2-C4-C5-C6 -61°; C4-C5-C6-Br7 -59°; C5-C6-C8-C9 -117°	0.0
2	H14-N1-C2-O3 -179°; N1-C2-C4-C5 -164°; C2-C4-C5-C6 61°; C4-C5-C6-Br7 177°; C5-C6-C8-C9 -115°	1.1
3	H14-N1-C2-O3 -1°; N1-C2-C4-C5 114°; C2-C4-C5-C6 67°; C4-C5-C6-Br7 -176°; C5-C6-C8-C9 -113°	3.7
4	H14-N1-C2-O3 159°; N1-C2-C4-C5 131°; C2-C4-C5-C6 -87°; C4-C5-C6-Br7 180°; C5-C6-C8-C9 -123°	4.2
5	H14-N1-C2-O3 6°; N1-C2-C4-C5 177°; C2-C4-C5-C6 180°; C4-C5-C6-Br7 -177°; C5-C6-C8-C9 -125°	7.4

**N[C@H]1CC[C@H](C(F)(F)F)C1**

conformer	shape	energy above the lowest (kJ/mol)
1	H11-N1-C2-C3 65°; C4-C5-C6-F7 -56°	0.0
2	H11-N1-C2-C3 -178°; C4-C5-C6-F7 177°	4.7
3	H11-N1-C2-C3 -55°; C4-C5-C6-F7 -57°	7.9

**CCN1C[C@](O)(Br)[C@](NN)(P(C)C)[C@H](O)C[C@@H]1S(N)(=O)=O**

conformer	shape	energy above the lowest (kJ/mol)
1	C1-C2-N3-C4 38°; C4-C5-O6-H29 162°; C5-C8-N9-N10 38°; C8-N9-N10-H31 136°; C5-C8-P11-C12 -148°	0.0
2	C1-C2-N3-C4 -68°; C4-C5-O6-H29 152°; C5-C8-N9-N10 -81°; C8-N9-N10-H31 81°; C5-C8-P11-C12 -151°; hydrogen bond N9-H···O15 2.10 Å	1.2
3	C1-C2-N3-C4 141°; C4-C5-O6-H29 155°; C5-C8-N9-N10 70°; C8-N9-N10-H31 -162°; C5-C8-P11-C12 -19°	4.7
4	C1-C2-N3-C4 85°; C4-C5-O6-H29 171°; C5-C8-N9-N10 156°; C8-N9-N10-H31 25°; C5-C8-P11-C12 41°; hydrogen bond N10-H···O15 2.19 Å	18.9
5	C1-C2-N3-C4 52°; C4-C5-O6-H29 30°; C5-C8-N9-N10 167°; C8-N9-N10-H31 -113°; C5-C8-P11-C12 102°; hydrogen bond O6-H···N3 2.00 Å; hydrogen bond N9-H···O6 2.11 Å	19.2